Relaxed molecules: calculated positions (pm); atoms in no particular order

{"atoms": ["H", "H", "H", "H", "H", "C", "H", "H", "C", "H", "H", "H", "C", "C", "C", "C", "C", "H", "C", "O", "H", "H", "C", "H", "C", "H", "H"],
 "positions": [[-154.4, -230.8, -247.0], [-58.0, -88.0, -209.2], [-303.2, -37.4, -196.6], [-172.7, 179.8, -134.9], [-226.6, -136.0, 162.3], [176.4, 18.3, 80.3], [64.3, 151.6, 199.0], [216.1, -40.9, 163.8], [-223.9, 10.7, -2.7], [-77.9, -214.9, -88.8], [436.7, 9.5, 81.6], [-14.9, -80.5, 260.0], [-48.9, -26.4, 172.4], [-128.7, -160.1, -168.3], [-253.1, -90.3, -115.3], [-136.0, 122.4, -50.4], [-166.6, -57.1, 118.0], [40.3, 235.0, -37.7], [390.1, 71.3, 4.3], [266.1, 122.0, 47.8], [378.6, 11.2, -86.2], [-320.9, 53.5, 25.5], [42.4, 79.9, 119.0], [162.8, -48.8, -5.5], [-18.1, 153.6, 3.2], [-324.0, -164.3, -77.6], [454.4, 156.3, -16.8]]}

Bonds of each atom but hydrogen, with their lengths:
C6: H8 109.8, O20 140.9, C23 152.5, H24 109.8
C9: C15 154.1, C16 149.9, C17 149.8, H22 109.7
C13: H12 108.4, C17 133.2, C23 150.0
C14: H1 108.9, H2 108.9, H10 109.1, C15 152.2
C15: H3 109.2, C9 154.1, C14 152.2, H26 109.2
C16: H4 108.5, C9 149.9, C25 133.2
C17: H5 108.6, C9 149.8, C13 133.2
C19: H11 109.4, O20 140.9, H21 109.2, H27 108.6
O20: C6 140.9, C19 140.9
C23: C6 152.5, H7 109.6, C13 150.0, C25 150.0
C25: C16 133.2, H18 108.2, C23 150.0

Double bonds: C13=C17, C16=C25

SMILES: CC[C@H]1C=C[C@@H](COC)C=C1

Atoms in the order of the SMILES: C14, C15, C9, C17, C13, C23, C6, O20, C19, C25, C16


{"atoms": ["O", "H", "H", "H", "O", "O", "C", "C", "C", "H", "Si", "H", "H", "H", "O", "H", "H", "C", "H", "S", "C"],
 "positions": [[-66.2, -294.0, 23.5], [158.1, -162.0, 77.3], [231.9, -61.7, -49.3], [-26.3, 127.8, -317.8], [-236.3, -126.3, -46.0], [49.3, 238.6, 134.1], [148.3, -70.1, 20.0], [15.0, -59.4, -54.0], [-14.7, 90.1, -48.0], [20.3, 326.7, -185.9], [45.7, 182.9, -201.8], [-120.7, 112.6, -36.3], [190.3, 156.9, -216.3], [-154.8, 3.1, 189.5], [151.7, 40.9, 110.4], [-203.3, -162.7, 233.0], [-30.8, -117.1, 239.0], [-125.5, -101.6, 187.9], [20.1, -101.8, -154.4], [-113.9, -158.8, 21.2], [61.5, 136.0, 74.0]]}

Bonds of each atom but hydrogen, with their lengths:
O1: S20 143.4
O5: S20 143.4
O6: C21 119.5
C7: H2 108.7, H3 108.9, C8 152.8, O15 143.2
C8: C7 152.8, C9 152.5, H19 109.1, S20 179.3
C9: C8 152.5, Si11 189.5, H12 109.0, C21 151.0
Si11: H4 147.2, C9 189.5, H10 146.9, H13 147.6
O15: C7 143.2, C21 136.0
C18: H14 108.7, H16 108.7, H17 108.7, S20 176.6
S20: O1 143.4, O5 143.4, C8 179.3, C18 176.6
C21: O6 119.5, C9 151.0, O15 136.0

Double bonds: O1=S20, O5=S20, O6=C21

SMILES: CS(=O)(=O)[C@@H]1COC(=O)[C@H]1[SiH3]

Atoms in the order of the SMILES: C18, S20, O5, O1, C8, C7, O15, C21, O6, C9, Si11


{"atoms": ["H", "S", "C", "H", "C", "H", "C", "H", "H", "H", "H", "C", "C", "H", "H", "H", "C", "H", "C", "C", "H", "H", "H", "H", "C", "S", "C", "C", "C", "C", "H"],
 "positions": [[526.8, -122.1, -146.3], [40.3, 6.0, -29.0], [-130.5, 118.7, 383.9], [-34.6, 212.1, 155.0], [-11.5, -86.5, -167.1], [528.7, -284.4, -352.7], [211.3, -169.0, -248.8], [-118.3, -84.8, -184.6], [-68.0, -64.3, 280.8], [-80.4, 206.1, 425.2], [-257.5, 256.8, 255.3], [442.6, -239.0, -306.8], [-95.0, 122.6, 172.0], [-296.8, 84.2, 245.3], [-150.1, 235.0, -79.7], [69.9, 44.1, 306.7], [438.7, -154.5, -199.5], [-178.6, 64.2, 464.6], [-122.1, 53.3, 39.9], [306.9, -114.2, -166.1], [-366.9, 175.1, -175.1], [16.4, -207.1, -332.2], [-363.5, 14.3, -84.0], [284.1, -47.3, -84.7], [-37.3, 40.0, 289.2], [286.0, -270.0, -367.6], [-315.5, 108.4, -107.5], [-197.4, 140.6, -54.7], [67.2, -155.5, -251.7], [-216.6, 156.2, 261.3], [-178.0, -38.8, 58.6]]}

Bonds of each atom but hydrogen, with their lengths:
S2: C5 174.1, C19 182.6
C3: H10 108.9, H18 108.6, C25 154.4, C30 154.4
C5: S2 174.1, H8 108.2, C29 134.6
C7: C20 137.8, S26 172.9, C29 144.8
C12: H6 107.6, C17 136.6, S26 170.8
C13: H4 109.3, C19 151.6, C25 154.6, C30 154.6
C17: H1 107.9, C12 136.6, C20 141.8
C19: S2 182.6, C13 151.6, C28 149.1, H31 109.3
C20: C7 137.8, C17 141.8, H24 107.8
C25: C3 154.4, H9 109.0, C13 154.6, H16 108.7
S26: C7 172.9, C12 170.8
C27: H21 108.0, H23 108.2, C28 133.3
C28: H15 108.5, C19 149.1, C27 133.3
C29: C5 134.6, C7 144.8, H22 108.3
C30: C3 154.4, H11 108.8, C13 154.6, H14 109.0

Double bonds: C5=C29, C27=C28
Aromatic bonds: C7:C20, C7:S26, C12:C17, C12:S26, C17:C20

SMILES: C=C[C@@H](S/C=C\c1cccs1)C1CCC1

Atoms in the order of the SMILES: C27, C28, C19, S2, C5, C29, C7, C20, C17, C12, S26, C13, C30, C3, C25


{"atoms": ["H", "C", "H", "C", "C", "C", "H", "C", "C", "H", "H", "H", "H", "H", "H", "N", "H", "H", "H", "H", "C", "H", "H", "H", "C", "H", "H", "P", "C", "C", "H", "H"],
 "positions": [[-160.0, -39.1, -135.8], [-68.7, -277.1, 5.3], [57.9, 184.3, 245.8], [-158.1, -2.0, 289.1], [-24.9, 213.3, 180.7], [-25.7, -191.7, 98.4], [101.7, 244.8, -263.5], [-67.5, -90.4, -163.1], [-81.2, -240.5, -139.2], [-50.5, -73.9, -269.2], [220.6, 253.0, -72.4], [-31.4, 133.2, -289.6], [-177.1, -275.3, -178.1], [102.3, -27.3, 130.1], [-4.7, -294.2, -196.1], [74.5, 108.6, -109.5], [286.6, 92.2, -108.9], [136.9, -93.0, -102.2], [-67.7, -21.5, 347.2], [-215.5, -94.1, 280.3], [14.2, -50.0, 69.2], [136.3, 77.9, -311.6], [13.2, 268.6, 95.3], [-93.9, -378.6, 34.0], [69.7, 141.5, -251.1], [-18.6, -224.7, 201.2], [-219.0, 70.5, 343.3], [-121.4, 68.0, 122.7], [205.2, 146.1, -57.9], [46.9, -32.6, -80.2], [212.5, 125.4, 48.5], [-92.0, 278.2, 237.1]]}

Bonds of each atom but hydrogen, with their lengths:
C2: C6 133.5, C9 149.6, H24 108.4
C4: H19 109.2, H20 108.9, H27 109.1, P28 184.2
C5: H3 109.2, H23 108.6, P28 183.8, H32 109.1
C6: C2 133.5, C21 150.1, H26 108.2
C8: H1 109.2, C9 152.6, H10 108.7, C30 152.6
C9: C2 149.6, C8 152.6, H13 109.2, H15 109.4
N16: C25 145.5, C29 145.4, C30 146.8
C21: C6 150.1, H14 109.5, P28 187.5, C30 153.9
C25: H7 108.9, H12 108.5, N16 145.5, H22 110.2
P28: C4 184.2, C5 183.8, C21 187.5
C29: H11 109.0, N16 145.4, H17 110.1, H31 108.6
C30: C8 152.6, N16 146.8, H18 110.6, C21 153.9

Double bond: C2=C6

SMILES: CN(C)[C@@H]1CCC=C[C@@H]1P(C)C

Atoms in the order of the SMILES: C29, N16, C25, C30, C8, C9, C2, C6, C21, P28, C4, C5


{"atoms": ["O", "O", "C", "H", "H", "H", "H", "C", "O", "H", "H", "C", "H", "H", "C"],
 "positions": [[-189.7, -31.6, 76.0], [-47.1, -119.6, -154.2], [-2.1, 105.7, 19.9], [164.3, 74.8, -106.2], [-5.8, -45.7, 169.4], [-142.5, -108.0, -150.4], [-216.9, 60.3, 62.2], [143.5, 123.3, -10.7], [-83.4, 194.5, 6.3], [205.9, 76.0, 65.0], [166.8, 229.1, -18.4], [-49.4, -30.2, 69.8], [104.4, -149.4, -24.0], [-44.0, -236.6, 17.2], [-4.2, -142.6, -21.8]]}

Bonds of each atom but hydrogen, with their lengths:
O1: H7 96.8, C12 140.4
O2: H6 96.2, C15 141.1
C3: C8 149.8, O9 121.2, C12 152.3
C8: C3 149.8, H4 109.1, H10 108.9, H11 108.6
O9: C3 121.2
C12: O1 140.4, C3 152.3, H5 109.8, C15 151.9
C15: O2 141.1, C12 151.9, H13 108.8, H14 109.3

Double bond: C3=O9

SMILES: CC(=O)[C@@H](O)CO

Atoms in the order of the SMILES: C8, C3, O9, C12, O1, C15, O2


{"atoms": ["O", "H", "C", "H", "O", "H", "H", "C", "H", "C", "H", "H", "S", "H", "C", "O", "C", "H", "C", "H", "C"],
 "positions": [[-49.9, -94.1, -113.6], [292.7, -304.1, -172.8], [-179.7, 112.2, 146.0], [157.3, 21.1, 114.3], [-69.3, 182.8, -35.1], [-137.4, 377.8, -44.4], [2.4, -214.9, 106.8], [-92.4, 77.7, 48.1], [-145.1, -107.7, -116.6], [229.6, -216.4, -160.4], [-281.1, 311.2, 178.2], [273.7, -132.9, -214.6], [227.3, -180.2, 16.2], [162.0, 37.9, -61.8], [-19.3, -49.1, 16.7], [-60.1, -141.3, 113.0], [-144.4, 286.3, 11.3], [129.8, -236.4, -197.5], [132.1, -27.1, 20.1], [-214.0, 47.9, 224.8], [-214.0, 249.2, 121.5]]}

Bonds of each atom but hydrogen, with their lengths:
O1: H9 96.2, C15 141.2
C3: C8 135.6, H20 107.3, C21 143.3
O5: C8 136.0, C17 136.0
C8: C3 135.6, O5 136.0, C15 149.7
C10: H2 108.8, H12 108.9, S13 180.3, H18 108.3
S13: C10 180.3, C19 180.3
C15: O1 141.2, C8 149.7, O16 139.4, C19 153.0
O16: H7 96.8, C15 139.4
C17: O5 136.0, H6 107.3, C21 135.5
C19: H4 108.8, S13 180.3, H14 108.8, C15 153.0
C21: C3 143.3, H11 107.5, C17 135.5

Aromatic bonds: C3:C8, C3:C21, O5:C8, O5:C17, C17:C21

SMILES: CSCC(O)(O)c1ccco1

Atoms in the order of the SMILES: C10, S13, C19, C15, O1, O16, C8, C3, C21, C17, O5


{"atoms": ["H", "C", "H", "Br", "C", "H", "H", "H", "C", "H", "O", "C", "C", "H", "H", "H", "O"],
 "positions": [[245.3, 7.9, -113.1], [-92.1, -51.6, -46.7], [247.0, -56.5, 116.1], [-187.2, 269.7, 215.6], [37.6, -45.0, -128.0], [-172.9, -78.0, -115.5], [0.6, -155.1, 86.5], [-131.7, 166.9, -55.8], [-125.2, 83.0, 12.6], [57.5, -144.1, -168.8], [-88.8, -154.2, 50.1], [-146.5, 100.9, 142.2], [157.5, 2.2, -48.4], [138.4, 101.3, -6.5], [-143.5, 21.1, 214.6], [23.6, 23.4, -212.0], [180.4, -91.8, 57.0]]}

Bonds of each atom but hydrogen, with their lengths:
C2: C5 153.2, H6 109.4, C9 150.8, O11 141.1
Br4: C12 188.5
C5: C2 153.2, H10 109.0, C13 151.5, H16 109.2
C9: C2 150.8, H8 108.4, C12 132.6
O11: C2 141.1, H7 96.5
C12: Br4 188.5, C9 132.6, H15 107.8
C13: H1 109.2, C5 151.5, H14 109.3, O17 143.1
O17: H3 95.8, C13 143.1

Double bond: C9=C12

SMILES: OCC[C@@H](O)/C=C/Br

Atoms in the order of the SMILES: O17, C13, C5, C2, O11, C9, C12, Br4


{"atoms": ["H", "C", "H", "O", "C", "H", "C", "C", "C", "H", "H", "C", "N", "H", "H", "H", "C", "O", "C", "H"],
 "positions": [[415.1, 114.2, 82.9], [-260.9, 7.9, -150.3], [-101.2, 37.5, 136.8], [114.6, 141.4, -43.3], [-38.5, -161.4, 68.1], [252.9, 295.9, -40.7], [234.2, -18.3, 57.7], [237.4, 193.4, -12.9], [-248.3, -30.7, -9.9], [-332.6, -14.8, 56.4], [-79.7, -250.6, 23.7], [314.2, 100.5, 48.4], [0.2, -59.4, -28.9], [-170.5, 32.1, -204.4], [25.0, -174.0, 154.8], [261.9, -113.5, 99.3], [115.1, 13.1, 0.4], [-270.2, -129.4, -109.9], [-115.5, -34.9, 57.5], [-353.4, 51.0, -185.8]]}

Bonds of each atom but hydrogen, with their lengths:
C2: C9 146.2, H14 108.1, O18 143.4, H20 108.0
O4: C8 136.8, C17 135.5
C5: H11 107.8, N13 146.0, H15 108.2, C19 148.5
C7: C12 143.5, H16 107.5, C17 135.8
C8: O4 136.8, H6 107.3, C12 135.2
C9: C2 146.2, H10 108.4, O18 142.2, C19 149.0
C12: H1 107.5, C7 143.5, C8 135.2
N13: C5 146.0, C17 139.0, C19 146.5
C17: O4 135.5, C7 135.8, N13 139.0
O18: C2 143.4, C9 142.2
C19: H3 108.3, C5 148.5, C9 149.0, N13 146.5

Aromatic bonds: O4:C8, O4:C17, C7:C12, C7:C17, C8:C12

SMILES: c1coc(N2C[C@@H]2[C@H]2CO2)c1

Atoms in the order of the SMILES: C12, C8, O4, C17, N13, C5, C19, C9, C2, O18, C7